# Computed proton affinities of CC(=O)C1CC(=O)N1 (isolated molecules, 298.15 K, ±0.02 eV)

ion formed            atom  proton affinity (eV)
CC(=O)C1CC(=[OH+])N1  O     8.842
CC(=[OH+])C1CC(=O)N1  O     8.491